Calculated tautomers (gas phase, 298.15 K, ±0.6 kcal/mol)

tautomer A: tautomer B; ΔH (A to B) (kcal/mol); ΔG (A to B) (kcal/mol); B at equilibrium (%)
CSCOC(=O)c1cccc(O)c1: CSCOC(=O)C1=CC=CC(=O)C1; 18.8; 17.7; <1
CSCOC(=O)c1cccc(S)c1: CSCOC(=O)C1=CC=CC(=S)C1; 24.8; 24.7; <1